Computed reaction thermochemistry (gas phase, 298.15 K, ±4 kJ/mol)

reaction	reaction enthalpy (kJ/mol)	Gibbs energy of reaction (kJ/mol)
CC(C)c1ccc2ccc(C(N)=O)nc2c1 + nitric acid (O[N+](=O)[O-]) ⇌ CC(C)c1ccc2ccc(C(N)=O)nc2c1[N+](=O)[O-] + water (O)	-105.9	-100.6
CC(C)c1ccc2ccc(C(N)=O)nc2c1 + chlorine (ClCl) ⇌ CC(C)c1ccc2c(Cl)cc(C(N)=O)nc2c1 + hydrogen chloride (Cl)	-122.1	-119.9